**Computed heats of reaction (gas phase, 298.15 K, machine-learned potential, ±0.5 kcal/mol)**

| reaction | ΔH (kcal/mol) | ΔG (kcal/mol) | log10 K |
| --- | --- | --- | --- |
| C1CC2SCC12 + [H][H] → C1CCSCC1 | -51.3 | -42.7 | 31.3 |
| C1CC2SCC12 + ClCl → ClC12CCC1CS2 + Cl | -32.6 | -32.0 | 23.4 |
| C1CC2SCC2N1 + OO → O=S1CC2NCCC21 + O | -53.0 | -51.7 | 37.9 |
| C1CC2SCC2N1 + ClCl → ClC1SC2CCNC12 + Cl | -30.2 | -29.9 | 21.9 |